Computed conformers of CC(C)(CBr)[C@@]1(Br)C[C@@H](CCn2cc(CS)nn2)[C@H](C=O)CS1 (isolated molecules, atoms numbered as in the SMILES, hydrogens last, from a machine-learned potential, ±0.4 kJ/mol)

conformer: shape | energy above the lowest (kJ/mol)
1: C1-C2-C4-Br5 -153°; C1-C2-C6-Br7 71°; C8-C9-C10-C11 49°; C9-C10-C11-N12 59°; C10-C11-N12-C13 67°; C2 on C6 equatorial; Br7 on C6 axial; C10 on C9 equatorial; C20 on C19 equatorial | 0.00
2: C1-C2-C4-Br5 -65°; C1-C2-C6-Br7 55°; C8-C9-C10-C11 -176°; C9-C10-C11-N12 -75°; C10-C11-N12-C13 127° | 7.43
3: C1-C2-C4-Br5 57°; C1-C2-C6-Br7 -68°; C8-C9-C10-C11 -82°; C9-C10-C11-N12 64°; C10-C11-N12-C13 -111° | 7.58
4: C1-C2-C4-Br5 41°; C1-C2-C6-Br7 174°; C8-C9-C10-C11 -61°; C9-C10-C11-N12 -173°; C10-C11-N12-C13 -97°; C2 on C6 equatorial; Br7 on C6 axial; C10 on C9 equatorial; C20 on C19 equatorial | 8.21
5: C1-C2-C4-Br5 -67°; C1-C2-C6-Br7 55°; C8-C9-C10-C11 -139°; C9-C10-C11-N12 -174°; C10-C11-N12-C13 81°; C2 on C6 equatorial; Br7 on C6 axial; C10 on C9 equatorial; C20 on C19 equatorial | 9.26